Conformers (calculated, gas phase, atoms numbered as in the SMILES, hydrogens last, from a machine-learned potential, ±0.1 kcal/mol)

NC[C@@H]1CCC(=O)[C@@H](c2ccccc2)C1:

conformer,shape,relative energy (kcal/mol)
1,H16-N1-C2-C3 174°; N1-C2-C3-C4 -61°; C6-C8-C9-C10 57°,0.00
2,H16-N1-C2-C3 -64°; N1-C2-C3-C4 -175°; C6-C8-C9-C10 56°,0.54
3,H16-N1-C2-C3 -55°; N1-C2-C3-C4 -63°; C6-C8-C9-C10 56°,0.65
4,H16-N1-C2-C3 162°; N1-C2-C3-C4 62°; C6-C8-C9-C10 -127°,2.20
5,H16-N1-C2-C3 -69°; N1-C2-C3-C4 -55°; C6-C8-C9-C10 -130°,2.61

CS[C@@H]1CCC[C@@H](F)C1:

conformer,shape,relative energy (kcal/mol)
1,C1-S2-C3-C4 -167°; S2 on C3 equatorial; F8 on C7 axial,0.00
2,C1-S2-C3-C4 60°; S2 on C3 equatorial; F8 on C7 axial,0.55
3,C1-S2-C3-C4 -167°; S2 on C3 axial; F8 on C7 equatorial,0.81
4,C1-S2-C3-C4 89°; S2 on C3 axial; F8 on C7 equatorial,5.03
5,C1-S2-C3-C4 -73°,5.03

CS[C@@H]1CCC[C@H](F)C1:

conformer,shape,relative energy (kcal/mol)
1,C1-S2-C3-C4 -169°; S2 on C3 equatorial; F8 on C7 equatorial,0.00
2,C1-S2-C3-C4 67°; S2 on C3 equatorial; F8 on C7 equatorial,0.40
3,C1-S2-C3-C4 -176°,5.63
4,C1-S2-C3-C4 -73°,5.88
5,C1-S2-C3-C4 72°,5.93

OCCSc1ncns1:

conformer,shape,relative energy (kcal/mol)
1,H10-O1-C2-C3 -47°; O1-C2-C3-S4 93°; C2-C3-S4-C5 -75°; C3-S4-C5-N6 19°; hydrogen bond O1-H···N6 1.90 Å,0.00
2,H10-O1-C2-C3 -75°; O1-C2-C3-S4 180°; C2-C3-S4-C5 -79°; C3-S4-C5-N6 -2°,0.92
3,H10-O1-C2-C3 165°; O1-C2-C3-S4 -68°; C2-C3-S4-C5 -80°; C3-S4-C5-N6 -2°,1.44
4,H10-O1-C2-C3 170°; O1-C2-C3-S4 175°; C2-C3-S4-C5 79°; C3-S4-C5-N6 -1°,1.54

15
OCCSc1ncns1 conformer 1, 0.00 kcal/mol
O -1.62 0.81 -1.02
C -1.34 1.61 0.11
C -0.88 0.81 1.32
S 0.90 0.57 1.54
C 1.30 -0.62 0.34
N 0.59 -0.94 -0.72
C 1.27 -1.91 -1.41
N 2.43 -2.33 -0.98
S 2.76 -1.53 0.42
H -0.89 0.18 -1.12
H -0.59 2.38 -0.12
H -2.27 2.11 0.36
H -1.14 1.34 2.24
H -1.37 -0.17 1.35
H 0.84 -2.31 -2.32

15
OCCSc1ncns1 conformer 2, 0.92 kcal/mol
O 2.90 -0.20 -0.66
C 1.58 0.16 -1.04
C 0.67 -1.05 -1.01
S -1.03 -0.63 -1.49
C -1.58 0.07 -0.00
N -0.88 0.18 1.10
C -1.68 0.78 2.05
N -2.90 1.13 1.76
S -3.17 0.71 0.18
H 2.91 -0.33 0.29
H 1.18 0.94 -0.39
H 1.65 0.55 -2.05
H 0.99 -1.79 -1.74
H 0.64 -1.50 -0.03
H -1.28 0.96 3.03

15
OCCSc1ncns1 conformer 3, 1.44 kcal/mol
O 1.62 0.78 -2.27
C 1.00 1.18 -1.06
C 1.55 0.30 0.04
S 1.04 -1.43 -0.10
C -0.55 -1.30 0.59
N -1.10 -0.21 1.08
C -2.35 -0.53 1.53
N -2.80 -1.76 1.43
S -1.61 -2.65 0.71
H 1.12 1.15 -3.00
H 1.25 2.22 -0.82
H -0.08 1.08 -1.10
H 2.64 0.27 -0.02
H 1.25 0.67 1.02
H -2.97 0.23 1.98

15
OCCSc1ncns1 conformer 4, 1.54 kcal/mol
O -2.79 -0.95 0.41
C -1.82 -0.20 -0.30
C -0.75 -1.19 -0.72
S 0.51 -0.43 -1.76
C 1.48 0.36 -0.56
N 1.25 0.36 0.73
C 2.25 1.08 1.34
N 3.20 1.63 0.63
S 2.90 1.25 -0.96
H -3.40 -0.34 0.82
H -2.26 0.27 -1.19
H -1.37 0.57 0.32
H -0.27 -1.63 0.15
H -1.18 -1.98 -1.33
H 2.24 1.19 2.41

O=P(O)(O)/C=C/CO:

conformer,shape,relative energy (kcal/mol)
1,O1-P2-O3-H9 -51°; O1-P2-O4-H10 -23°; O1-P2-C5-C6 1°; C5-C6-C7-O8 3°; C6-C7-O8-H15 68°,0.00
2,O1-P2-O3-H9 -21°; O1-P2-O4-H10 -45°; O1-P2-C5-C6 -1°; C5-C6-C7-O8 125°; C6-C7-O8-H15 -58°,1.04
3,O1-P2-O3-H9 23°; O1-P2-O4-H10 4°; O1-P2-C5-C6 -120°; C5-C6-C7-O8 0°; C6-C7-O8-H15 -179°,1.19
4,O1-P2-O3-H9 -48°; O1-P2-O4-H10 -23°; O1-P2-C5-C6 0°; C5-C6-C7-O8 -125°; C6-C7-O8-H15 -67°,1.86
5,O1-P2-O3-H9 23°; O1-P2-O4-H10 48°; O1-P2-C5-C6 0°; C5-C6-C7-O8 133°; C6-C7-O8-H15 171°,1.92

15
O=P(O)(O)/C=C/CO conformer 1, 0.00 kcal/mol
O 1.57 -1.21 1.65
P 0.18 -1.31 1.20
O -0.95 -1.12 2.29
O -0.18 -2.75 0.62
C -0.31 -0.14 -0.02
C 0.57 0.75 -0.47
C 0.27 1.79 -1.51
O -1.07 1.81 -1.94
H -0.82 -1.66 3.07
H 0.62 -3.20 0.33
H -1.32 -0.17 -0.41
H 1.58 0.74 -0.07
H 0.88 1.59 -2.40
H 0.59 2.77 -1.13
H -1.61 2.11 -1.21

15
O=P(O)(O)/C=C/CO conformer 2, 1.04 kcal/mol
O -0.61 0.10 2.44
P -0.72 -0.91 1.39
O -0.05 -2.31 1.79
O -2.17 -1.36 0.95
C -0.01 -0.47 -0.17
C 0.55 0.73 -0.34
C 1.16 1.18 -1.63
O 0.59 2.41 -2.07
H 0.58 -2.19 2.50
H -2.75 -1.52 1.70
H -0.04 -1.19 -0.98
H 0.55 1.44 0.48
H 1.06 0.40 -2.39
H 2.22 1.39 -1.49
H -0.35 2.28 -2.17

15
O=P(O)(O)/C=C/CO conformer 3, 1.19 kcal/mol
O 2.08 2.15 0.27
P 0.76 1.73 -0.21
O -0.40 2.75 0.12
O 0.70 1.55 -1.79
C 0.11 0.22 0.43
C -0.21 -0.82 -0.33
C -0.73 -2.12 0.19
O -0.83 -2.06 1.60
H -0.05 3.64 0.26
H 1.58 1.70 -2.16
H -0.00 0.15 1.51
H -0.10 -0.76 -1.41
H -0.05 -2.92 -0.12
H -1.70 -2.32 -0.27
H -1.14 -2.90 1.92

15
O=P(O)(O)/C=C/CO conformer 4, 1.86 kcal/mol
O -1.02 -0.56 2.19
P -1.57 -0.01 0.95
O -2.30 1.39 1.04
O -2.70 -0.92 0.29
C -0.38 0.30 -0.33
C 0.91 0.04 -0.12
C 1.99 0.26 -1.13
O 2.74 -0.92 -1.37
H -2.95 1.43 1.75
H -2.61 -1.83 0.59
H -0.73 0.69 -1.28
H 1.20 -0.36 0.85
H 2.64 1.07 -0.79
H 1.56 0.55 -2.08
H 3.23 -1.13 -0.58

COC(=O)c1ncncc1Br:

conformer,shape,relative energy (kcal/mol)
1,C1-O2-C3-O4 -1°; O2-C3-C5-N6 -63°,0.00
2,C1-O2-C3-O4 178°; O2-C3-C5-N6 -75°,5.70

16
COC(=O)c1ncncc1Br conformer 1, 0.00 kcal/mol
C 0.53 -1.66 -2.63
O -0.05 -1.15 -1.42
C 0.61 -0.12 -0.90
O 1.62 0.36 -1.34
C -0.08 0.39 0.34
N -1.30 0.90 0.16
C -1.89 1.42 1.24
N -1.39 1.46 2.48
C -0.18 0.94 2.64
C 0.53 0.39 1.58
Br 2.24 -0.34 1.88
H -0.11 -2.48 -2.94
H 0.56 -0.89 -3.39
H 1.54 -2.02 -2.44
H -2.87 1.84 1.09
H 0.24 0.96 3.64

16
COC(=O)c1ncncc1Br conformer 2, 5.70 kcal/mol
C 0.26 -2.33 0.31
O 0.63 -1.70 1.54
C 0.59 -0.36 1.63
O 0.85 0.21 2.65
C 0.23 0.41 0.38
N 1.18 0.51 -0.55
C 0.91 1.28 -1.60
N -0.22 1.95 -1.83
C -1.17 1.83 -0.90
C -0.99 1.07 0.24
Br -2.35 0.89 1.51
H -0.74 -2.00 -0.01
H 0.99 -2.11 -0.47
H 0.24 -3.39 0.52
H 1.69 1.37 -2.35
H -2.10 2.36 -1.07